Calculated conformers (isolated molecules, atoms numbered as in the SMILES, hydrogens last, machine-learned potential, ±0.4 kJ/mol)

C#CN1C[C@H](S[C@H]2CCCO[C@H]2CF)C[C@@H]1NC:

conformer: shape | ΔE (kJ/mol)
1: C4-C5-S6-C7 70°; C5-S6-C7-C8 145°; O11-C12-C13-F14 -58°; C15-C16-N17-C18 -69°; S6 on C7 equatorial; C13 on C12 axial | 0.0
2: C4-C5-S6-C7 142°; C5-S6-C7-C8 67°; O11-C12-C13-F14 74°; C15-C16-N17-C18 -67°; S6 on C7 equatorial; C13 on C12 axial | 1.1
3: C4-C5-S6-C7 -88°; C5-S6-C7-C8 68°; O11-C12-C13-F14 74°; C15-C16-N17-C18 -67°; S6 on C7 equatorial; C13 on C12 axial | 4.5
4: C4-C5-S6-C7 106°; C5-S6-C7-C8 -60°; O11-C12-C13-F14 -72°; C15-C16-N17-C18 -180° | 9.5
5: C4-C5-S6-C7 162°; C5-S6-C7-C8 -25°; O11-C12-C13-F14 -57°; C15-C16-N17-C18 -67°; S6 on C7 equatorial; C13 on C12 axial | 10.2

C#CN1C[C@H](S[C@H]2CCCO[C@@H]2CF)C[C@H]1NC:

1: C4-C5-S6-C7 -59°; C5-S6-C7-C8 109°; O11-C12-C13-F14 -72°; C15-C16-N17-C18 -180°; S6 on C7 equatorial; C13 on C12 equatorial | 0.0
2: C4-C5-S6-C7 73°; C5-S6-C7-C8 146°; O11-C12-C13-F14 -77°; C15-C16-N17-C18 64°; S6 on C7 axial; C13 on C12 axial | 12.4
3: C4-C5-S6-C7 67°; C5-S6-C7-C8 74°; O11-C12-C13-F14 -77°; C15-C16-N17-C18 -83°; S6 on C7 axial; C13 on C12 axial | 13.4
4: C4-C5-S6-C7 160°; C5-S6-C7-C8 84°; O11-C12-C13-F14 -78°; C15-C16-N17-C18 176°; S6 on C7 axial; C13 on C12 axial | 14.9
5: C4-C5-S6-C7 45°; C5-S6-C7-C8 60°; O11-C12-C13-F14 57°; C15-C16-N17-C18 -180°; S6 on C7 axial; C13 on C12 axial | 15.1

C#CN1C[C@H](S[C@H]2CCCO[C@@H]2CF)C[C@@H]1NC:

1: C4-C5-S6-C7 171°; C5-S6-C7-C8 143°; O11-C12-C13-F14 -71°; C15-C16-N17-C18 -67°; S6 on C7 equatorial; C13 on C12 equatorial | 0.0
2: C4-C5-S6-C7 71°; C5-S6-C7-C8 77°; O11-C12-C13-F14 -73°; C15-C16-N17-C18 171°; S6 on C7 equatorial; C13 on C12 equatorial | 11.2
3: C4-C5-S6-C7 145°; C5-S6-C7-C8 61°; O11-C12-C13-F14 67°; C15-C16-N17-C18 -66°; S6 on C7 equatorial; C13 on C12 equatorial | 11.2
4: C4-C5-S6-C7 -79°; C5-S6-C7-C8 57°; O11-C12-C13-F14 152°; C15-C16-N17-C18 -66°; S6 on C7 equatorial; C13 on C12 equatorial | 17.0
5: C4-C5-S6-C7 -84°; C5-S6-C7-C8 -77°; O11-C12-C13-F14 74°; C15-C16-N17-C18 -69°; S6 on C7 equatorial; C13 on C12 equatorial | 21.7

CC[C@H]1c2ccc(C)cc2[C@H]1CNC:

1: C1-C2-C3-C4 73°; C10-C11-C12-N13 176°; C11-C12-N13-C14 179° | 0.0
2: C1-C2-C3-C4 74°; C10-C11-C12-N13 176°; C11-C12-N13-C14 179° | 0.1
3: C1-C2-C3-C4 73°; C10-C11-C12-N13 -74°; C11-C12-N13-C14 177° | 0.3
4: C1-C2-C3-C4 180°; C10-C11-C12-N13 -69°; C11-C12-N13-C14 178° | 2.7
5: C1-C2-C3-C4 73°; C10-C11-C12-N13 174°; C11-C12-N13-C14 77° | 3.2